Computed geometry of CC(C)(C)[C@H]1C(=O)N[C@@H]1Cc1ccccc1, C14H19NO (gas phase, Å, at the energy minimum)

Rotational constants (GHz): 0.930, 0.353, 0.307

35
CC(C)(C)[C@H]1C(=O)N[C@@H]1Cc1ccccc1
C 0.0307 0.6790 -1.6501
C 0.4127 -0.7997 -1.6525
C -0.3968 -1.5380 -2.7188
C 1.9015 -0.9483 -1.9633
C 0.0684 -1.4178 -0.2951
C 0.6474 -2.8197 -0.0213
O 0.5889 -3.9007 -0.5490
N 1.3164 -2.3658 1.0813
C 0.8502 -0.9810 0.9764
C 0.0177 -0.5003 2.1571
C -0.5578 0.8640 1.8979
C 0.2520 1.9982 1.9751
C -0.2527 3.2554 1.6657
C -1.5814 3.3967 1.2772
C -2.3997 2.2757 1.2070
C -1.8885 1.0188 1.5146
H 0.5863 1.2377 -0.8953
H -1.0322 0.8083 -1.4413
H 0.2431 1.1221 -2.6243
H -0.1664 -2.6027 -2.7128
H -0.1719 -1.1357 -3.7075
H -1.4670 -1.4191 -2.5410
H 2.1179 -0.5150 -2.9401
H 2.1963 -1.9978 -1.9882
H 2.5227 -0.4321 -1.2301
H -1.0120 -1.3862 -0.1376
H 1.9182 -2.8369 1.7364
H 1.6575 -0.2765 0.7688
H -0.7804 -1.2229 2.3370
H 0.6470 -0.4791 3.0502
H 1.2859 1.8952 2.2815
H 0.3877 4.1238 1.7309
H -1.9764 4.3738 1.0385
H -3.4352 2.3780 0.9141
H -2.5301 0.1486 1.4586